Conformers (computed, gas phase, atoms numbered as in the SMILES, hydrogens last, ±0.1 kcal/mol)

CN(CO)[C@H]1CC[C@@H]2CSCS[C@]21F

conformer: shape | relative energy (kcal/mol)
- 1: C1-N2-C3-O4 78°; N2-C3-O4-H20 54°; C1-N2-C5-C6 82° | 0.00
- 2: C1-N2-C3-O4 74°; N2-C3-O4-H20 -41°; C1-N2-C5-C6 153° | 0.49
- 3: C1-N2-C3-O4 -76°; N2-C3-O4-H20 -56°; C1-N2-C5-C6 45° | 0.79
- 4: C1-N2-C3-O4 -54°; N2-C3-O4-H20 -59°; C1-N2-C5-C6 -56° | 1.02
- 5: C1-N2-C3-O4 -66°; N2-C3-O4-H20 172°; C1-N2-C5-C6 163° | 1.44

CN(CO)C1CCCC1

- 1: C1-N2-C3-O4 63°; N2-C3-O4-H15 75°; C1-N2-C5-C6 63° | 0.00
- 2: C1-N2-C3-O4 -66°; N2-C3-O4-H15 178°; C1-N2-C5-C6 -63° | 0.81
- 3: C1-N2-C3-O4 -151°; N2-C3-O4-H15 44°; C1-N2-C5-C6 61° | 1.00
- 4: C1-N2-C3-O4 -161°; N2-C3-O4-H15 50°; C1-N2-C5-C6 75° | 1.71
- 5: C1-N2-C3-O4 66°; N2-C3-O4-H15 -170°; C1-N2-C5-C6 73° | 2.12

CN(CO)c1cc(OC(F)(F)F)c2c(c1)[C@H](C=O)[C@H](NN)C2

- 1: C1-N2-C3-O4 -77°; N2-C3-O4-H28 -75°; C1-N2-C5-C6 -17°; C6-C7-O8-C9 -90°; C7-O8-C9-F10 63° | 0.00
- 2: C1-N2-C3-O4 -79°; N2-C3-O4-H28 -54°; C1-N2-C5-C6 -5°; C6-C7-O8-C9 -3°; C7-O8-C9-F10 -179° | 1.82
- 3: C1-N2-C3-O4 125°; N2-C3-O4-H28 -51°; C1-N2-C5-C6 178°; C6-C7-O8-C9 -14°; C7-O8-C9-F10 -174°; hydrogen bond N20-H···O18 2.27 Å | 2.11
- 4: C1-N2-C3-O4 123°; N2-C3-O4-H28 -50°; C1-N2-C5-C6 -3°; C6-C7-O8-C9 -85°; C7-O8-C9-F10 65° | 3.45
- 5: C1-N2-C3-O4 64°; N2-C3-O4-H28 58°; C1-N2-C5-C6 -61°; C6-C7-O8-C9 2°; C7-O8-C9-F10 179°; hydrogen bond N21-H···O18 2.30 Å | 3.49